# Computed electron affinities of radicals (gas phase, 298.15 K, ±3 kJ/mol)

| radical | anion | electron affinity (kJ/mol) |
| --- | --- | --- |
| O=C(CC1[N]CCN1)C1CCC2CNCOC21 | O=C(CC1[N-]CCN1)C1CCC2CNCOC21 | 146.8 |
| O=C(CC1NCCN1)C1CCC2C[N]COC21 | O=C(CC1NCCN1)C1CCC2C[N-]COC21 | 163.6 |
| [O]N=CN1CSCC1CC(=O)c1cccnc1 | O=C(CC1CSCN1C=N[O-])c1cccnc1 | 192.7 |
| O=C([CH]C1CCCS1)c1ccccc1 | O=C([CH-]C1CCCS1)c1ccccc1 | 211.9 |
| O=C(CC1[N]C(O)CCS1)C1CCc2cnccc21 | O=C(CC1[N-]C(O)CCS1)C1CCc2cnccc21 | 212.8 |
| O=C([CH]C1NCCN1)C1CCC2CNCOC21 | O=C([CH-]C1NCCN1)C1CCC2CNCOC21 | 229.6 |
| O=C(CC1NCCN1)[C]1CCC2CNCOC12 | O=C(CC1NCCN1)[C-]1CCC2CNCOC12 | 229.8 |
| O=C(CC1NC(O)CCS1)[C]1CCc2cnccc21 | O=C(CC1NC(O)CCS1)[C-]1CCc2cnccc21 | 236.0 |
| O=C([CH]C1NC(O)CCS1)C1CCc2cnccc21 | O=C([CH-]C1NC(O)CCS1)C1CCc2cnccc21 | 252.3 |
| O=C([CH]C1CSCN1C=NO)c1cccnc1 | O=C([CH-]C1CSCN1C=NO)c1cccnc1 | 276.8 |
| [O]C1CCSC(CC(=O)C2CCc3cnccc32)N1 | O=C(CC1NC([O-])CCS1)C1CCc2cnccc21 | 287.5 |
| [O]N=C(C1OCOCC1CC(=O)c1nnon1)[N+](=O)[O-] | O=C(CC1COCOC1C(=N[O-])[N+](=O)[O-])c1nnon1 | 310.7 |
| O=C([CH]C1COCOC1C(=NO)[N+](=O)[O-])c1nnon1 | O=C([CH-]C1COCOC1C(=NO)[N+](=O)[O-])c1nnon1 | 317.7 |